# Conformers, computed (isolated molecules, atoms numbered as in the SMILES, hydrogens last, ±0.4 kJ/mol)

## N#C[C@](O)(CCF)C1CC1

| conformer | shape | ΔE (kJ/mol) |
| --- | --- | --- |
| 1 | C2-C3-O4-H11 73°; C2-C3-C5-C6 62°; C3-C5-C6-F7 -177°; C2-C3-C8-C9 -38° | 0.00 |
| 2 | C2-C3-O4-H11 78°; C2-C3-C5-C6 -59°; C3-C5-C6-F7 -73°; C2-C3-C8-C9 -45° | 0.59 |
| 3 | C2-C3-O4-H11 -154°; C2-C3-C5-C6 -175°; C3-C5-C6-F7 -61°; C2-C3-C8-C9 -79° | 3.74 |
| 4 | C2-C3-O4-H11 68°; C2-C3-C5-C6 66°; C3-C5-C6-F7 -70°; C2-C3-C8-C9 35° | 4.01 |
| 5 | C2-C3-O4-H11 69°; C2-C3-C5-C6 176°; C3-C5-C6-F7 -179°; C2-C3-C8-C9 -36° | 5.48 |

## N#C[C@](O)(CCF)Oc1ccccc1

| conformer | shape | ΔE (kJ/mol) |
| --- | --- | --- |
| 1 | C2-C3-O4-H15 -161°; C2-C3-C5-C6 -174°; C3-C5-C6-F7 -62°; C2-C3-O8-C9 -54°; C3-O8-C9-C10 -16° | 0.00 |
| 2 | C2-C3-O4-H15 -94°; C2-C3-C5-C6 60°; C3-C5-C6-F7 64°; C2-C3-O8-C9 -56°; C3-O8-C9-C10 -14° | 5.16 |
| 3 | C2-C3-O4-H15 55°; C2-C3-C5-C6 178°; C3-C5-C6-F7 -180°; C2-C3-O8-C9 -64°; C3-O8-C9-C10 -89° | 5.91 |
| 4 | C2-C3-O4-H15 56°; C2-C3-C5-C6 62°; C3-C5-C6-F7 -179°; C2-C3-O8-C9 -65°; C3-O8-C9-C10 -89° | 5.97 |
| 5 | C2-C3-O4-H15 49°; C2-C3-C5-C6 -70°; C3-C5-C6-F7 66°; C2-C3-O8-C9 -61°; C3-O8-C9-C10 -89° | 6.82 |